**Conformers, computed (isolated molecules, atoms numbered as in the SMILES, hydrogens last, ±0.4 kJ/mol)**

**C#Cc1nc(C)c(C#C/N=C\C2CCCCC2)c(S)n1**

conformer: shape | ΔE (kJ/mol)
1: N10-C11-C12-C13 91°; C7-C18-S19-H37 180°; C11 on C12 equatorial | 0.00
2: N10-C11-C12-C13 94°; C7-C18-S19-H37 179°; C11 on C12 equatorial | 0.12
3: N10-C11-C12-C13 -60°; C7-C18-S19-H37 179°; C11 on C12 equatorial | 10.49
4: N10-C11-C12-C13 -61°; C7-C18-S19-H37 -180°; C11 on C12 equatorial | 10.51

**NC(=O)CCCCCC(N)=O**

1: H12-N1-C2-O3 -7°; N1-C2-C4-C5 -105°; C2-C4-C5-C6 71°; C4-C5-C6-C7 72°; C5-C6-C7-C8 -166°; hydrogen bond N1-H···O11 2.02 Å | 0.00
2: H12-N1-C2-O3 -1°; N1-C2-C4-C5 145°; C2-C4-C5-C6 -79°; C4-C5-C6-C7 64°; C5-C6-C7-C8 67°; hydrogen bond N10-H···O3 2.06 Å | 2.49
3: H12-N1-C2-O3 180°; N1-C2-C4-C5 88°; C2-C4-C5-C6 54°; C4-C5-C6-C7 58°; C5-C6-C7-C8 178°; hydrogen bond N10-H···O3 2.03 Å | 5.10
4: H12-N1-C2-O3 -10°; N1-C2-C4-C5 -122°; C2-C4-C5-C6 85°; C4-C5-C6-C7 -71°; C5-C6-C7-C8 159°; hydrogen bond N1-H···O11 2.12 Å | 6.54

**O/N=C\N(O)c1nnon1**

1: H11-O1-N2-C3 -180°; N2-C3-N4-O5 -49°; C3-N4-O5-H13 70°; C3-N4-C6-N7 -29°; hydrogen bond O5-H···O1 1.97 Å | 0.00
2: H11-O1-N2-C3 -179°; N2-C3-N4-O5 -54°; C3-N4-O5-H13 81°; C3-N4-C6-N7 170°; hydrogen bond O5-H···O1 2.08 Å | 2.00
3: H11-O1-N2-C3 -180°; N2-C3-N4-O5 169°; C3-N4-O5-H13 -117°; C3-N4-C6-N7 173° | 4.87
4: H11-O1-N2-C3 -179°; N2-C3-N4-O5 180°; C3-N4-O5-H13 121°; C3-N4-C6-N7 30° | 7.69
5: H11-O1-N2-C3 -180°; N2-C3-N4-O5 -149°; C3-N4-O5-H13 -111°; C3-N4-C6-N7 -23° | 21.17

**NCc1ccc(C2CCC2)s1**

1: H12-N1-C2-C3 62°; N1-C2-C3-C4 102°; C5-C6-C7-C8 122° | 0.00
2: H12-N1-C2-C3 63°; N1-C2-C3-C4 105°; C5-C6-C7-C8 6° | 1.75
3: H12-N1-C2-C3 52°; N1-C2-C3-C4 -109°; C5-C6-C7-C8 9° | 1.79
4: H12-N1-C2-C3 55°; N1-C2-C3-C4 -103°; C5-C6-C7-C8 -48° | 2.98
5: H12-N1-C2-C3 -65°; N1-C2-C3-C4 -26°; C5-C6-C7-C8 119° | 3.64

**O=CC[C@@H](Cc1ccncc1)Oc1ccccc1**

1: O1-C2-C3-C4 3°; C2-C3-C4-C5 65°; C3-C4-C5-C6 50°; C4-C5-C6-C7 76°; C3-C4-O12-C13 165° | 0.00
2: O1-C2-C3-C4 2°; C2-C3-C4-C5 76°; C3-C4-C5-C6 -171°; C4-C5-C6-C7 93°; C3-C4-O12-C13 78° | 1.79
3: O1-C2-C3-C4 3°; C2-C3-C4-C5 69°; C3-C4-C5-C6 47°; C4-C5-C6-C7 70°; C3-C4-O12-C13 77° | 2.46

**C[C@@H](O[C@@H]1CCCCO1)C(C)(C)C**

1: C1-C2-O3-C4 -106°; C2-O3-C4-C5 -166°; C1-C2-C10-C11 -61°; O3 on C4 axial | 0.00
2: C1-C2-O3-C4 -107°; C2-O3-C4-C5 -173°; C1-C2-C10-C11 178°; O3 on C4 equatorial | 3.92
3: C1-C2-O3-C4 -112°; C2-O3-C4-C5 -173°; C1-C2-C10-C11 -61° | 14.81
4: C1-C2-O3-C4 -104°; C2-O3-C4-C5 62°; C1-C2-C10-C11 -62°; O3 on C4 equatorial | 15.33